## Electron affinities of radicals (calculated, gas phase, 298.15 K, from a machine-learned potential, ±0.5 kcal/mol)

radical	anion	electron affinity (kcal/mol)
C=N[CH]C#N	C=N[CH-]C#N	43.2
CP(C)C1=C[C](S(C)(=O)=O)C1	CP(C)C1=C[C-](S(C)(=O)=O)C1	45.3
[CH2]S(=O)(=O)C1C=C(P(C)C)C1	[CH2-]S(=O)(=O)C1C=C(P(C)C)C1	54.1
CN(CF)c1onc(C([NH])=O)c1C(F)(F)F	CN(CF)c1onc(C([NH-])=O)c1C(F)(F)F	80.6
[CH2]S(=O)C=CC=CC(C)(C)C	[CH2-]S(=O)C=CC=CC(C)(C)C	44.3
[CH2]C(=O)OCC=Cc1cccc(C=C)c1	C=Cc1cccc(C=CCOC([CH2-])=O)c1	46.7
CC(C)C1CCN([O])CC1	CC(C)C1CCN([O-])CC1	13.8
COC1CN(C[NH])CCO1	COC1CN(C[NH-])CCO1	28.9
[CH2]C(=O)OCCCC(F)(F)F	[CH2-]C(=O)OCCCC(F)(F)F	48.0